## Geometry and vibrations of CC(C)c1ccc(CO)cn1, C9H13NO, calculated (gas phase, Å, at the energy minimum)

Harmonic vibrations (cm^-1): 30, 47, 79, 162, 188, 229, 257, 265, 295, 313, 364, 403, 428, 480, 550, 615, 648, 729, 794, 838, 862, 916, 934, 949, 978, 984, 997, 1041, 1065, 1090, 1139, 1149, 1179, 1203, 1243, 1253, 1275, 1321, 1349, 1359, 1384, 1397, 1415, 1420, 1440, 1492, 1500, 1507, 1514, 1517, 1532, 1613, 1650, 3026, 3036, 3037, 3041, 3097, 3111, 3114, 3123, 3127, 3150, 3180, 3196, 3833
Zero-point energy: 129.3 kcal/mol
Entropy at 298.15 K (vibrations below 60 cm^-1 counted as 60): 435.4 J/(mol K)
Rotational constants (GHz): 3.018, 0.541, 0.525

24
CC(C)c1ccc(CO)cn1 C9H13NO
C 0.153 0.628 0.223
H -1.318 3.728 0.504
H -1.696 2.445 -0.656
N -0.296 0.190 -0.957
H -0.676 -1.445 -2.143
C 0.604 -1.610 0.966
H 0.697 2.611 -1.580
H 0.944 -2.312 1.717
H 2.069 2.471 -0.479
O -0.657 -4.277 0.399
C 0.081 -3.545 -0.570
H 0.506 2.313 1.447
C 0.130 2.121 0.440
C -0.300 -1.127 -1.176
C 0.613 -0.247 1.209
C 1.041 2.819 -0.568
H 1.079 -3.979 -0.554
H -1.949 2.177 1.071
H -0.331 -3.693 -1.572
C -1.298 2.651 0.337
H 1.028 3.898 -0.410
H -1.531 -3.887 0.459
C 0.136 -2.077 -0.260
H 0.971 0.145 2.151